**Calculated reaction enthalpies from bond strengths (isolated molecules, 298.15 K, bond dissociation enthalpies in kcal/mol, ±0.6 kcal/mol)**

O=C1CC(c2ccccc2)C(=O)N1 + hydrogen chloride, Cl → O=C1CC(c2ccc(Cl)cc2)C(=O)N1 + hydrogen, [H][H]: ΔH 15.0 kcal/mol
  broken: C-H in O=C1CC(c2ccccc2)C(=O)N1 113.1, Cl-H in hydrogen chloride, Cl 103.0
  formed: C-Cl in O=C1CC(c2ccc(Cl)cc2)C(=O)N1 97.0, H-H in hydrogen, [H][H] 104.1